Conformers, computed (gas phase, atoms numbered as in the SMILES, hydrogens last, ±0.1 kcal/mol):

CSc1cc(OC(C)=O)nc(C2CC2)c1:

conformer	shape	relative energy (kcal/mol)
1	C1-S2-C3-C4 -1°; C4-C5-O6-C7 110°; C5-O6-C7-C8 172°; N10-C11-C12-C13 -32°	0.00
2	C1-S2-C3-C4 179°; C4-C5-O6-C7 -108°; C5-O6-C7-C8 -173°; N10-C11-C12-C13 -36°	0.20
3	C1-S2-C3-C4 3°; C4-C5-O6-C7 -55°; C5-O6-C7-C8 -178°; N10-C11-C12-C13 -142°	2.11
4	C1-S2-C3-C4 180°; C4-C5-O6-C7 103°; C5-O6-C7-C8 172°; N10-C11-C12-C13 144°	2.35

Cc1cc(C(N)=O)cc(C2CC2)n1:

conformer	shape	relative energy (kcal/mol)
1	C3-C4-C5-N6 161°; C4-C5-N6-H18 -172°; C8-C9-C10-C11 -145°	0.00
2	C3-C4-C5-N6 -20°; C4-C5-N6-H18 -172°; C8-C9-C10-C11 145°	0.04
3	C3-C4-C5-N6 21°; C4-C5-N6-H18 20°; C8-C9-C10-C11 34°	1.94
4	C3-C4-C5-N6 159°; C4-C5-N6-H18 -20°; C8-C9-C10-C11 34°	2.23